## Conformers, computed (gas phase, atoms numbered as in the SMILES, hydrogens last, from a machine-learned potential, ±0.4 kJ/mol)

### CC(=O)N/C(C)=C/S

conformer: shape, ΔE (kJ/mol)
1: C1-C2-N4-C5 177°; C2-N4-C5-C6 179°; C5-C7-S8-H17 -149°, 0.00
2: C1-C2-N4-C5 -176°; C2-N4-C5-C6 178°; C5-C7-S8-H17 -52°, 6.12
3: C1-C2-N4-C5 -177°; C2-N4-C5-C6 -33°; C5-C7-S8-H17 -138°, 6.19
4: C1-C2-N4-C5 176°; C2-N4-C5-C6 29°; C5-C7-S8-H17 -72°, 8.50
5: C1-C2-N4-C5 0°; C2-N4-C5-C6 179°; C5-C7-S8-H17 179°, 19.33

### CC(=O)N/C(C)=C\S

1: C1-C2-N4-C5 178°; C2-N4-C5-C6 -3°; C5-C7-S8-H17 105°, 0.00
2: C1-C2-N4-C5 178°; C2-N4-C5-C6 1°; C5-C7-S8-H17 179°, 10.46
3: C1-C2-N4-C5 -173°; C2-N4-C5-C6 125°; C5-C7-S8-H17 44°, 12.54
4: C1-C2-N4-C5 2°; C2-N4-C5-C6 22°; C5-C7-S8-H17 73°, 18.94
5: C1-C2-N4-C5 1°; C2-N4-C5-C6 -1°; C5-C7-S8-H17 180°, 26.95

### C[C@@H]1CC[C@H]2CCO[C@H]21

1: differs in other angles, 0.00
2: differs in other angles, 4.13

### O=C1N[C@@H]([SiH3])[C@H]1C1CC1

1: C4-C6-C7-C8 145°, 0.00
2: C4-C6-C7-C8 -89°, 3.33
3: C4-C6-C7-C8 28°, 21.39

### C=C[C@@H](N)N/C=C/C

1: C1-C2-C3-N4 10°; C2-C3-N4-H13 178°; C2-C3-N5-C6 172°; C3-N5-C6-C7 -17°, 0.00
2: C1-C2-C3-N4 -143°; C2-C3-N4-H13 176°; C2-C3-N5-C6 172°; C3-N5-C6-C7 -16°, 0.46
3: C1-C2-C3-N4 10°; C2-C3-N4-H13 62°; C2-C3-N5-C6 172°; C3-N5-C6-C7 138°, 1.45
4: C1-C2-C3-N4 122°; C2-C3-N4-H13 -174°; C2-C3-N5-C6 69°; C3-N5-C6-C7 14°, 2.71
5: C1-C2-C3-N4 127°; C2-C3-N4-H13 -176°; C2-C3-N5-C6 67°; C3-N5-C6-C7 -144°, 3.33

### CC(C)/C(=N/[C@@H]1CCSC1)c1ccccc1

1: C1-C2-C4-N5 114°; C4-N5-C6-C7 -130°; C2-C4-C11-C12 113°, 0.00
2: C1-C2-C4-N5 13°; C4-N5-C6-C7 -115°; C2-C4-C11-C12 69°, 0.40
3: C1-C2-C4-N5 -12°; C4-N5-C6-C7 -135°; C2-C4-C11-C12 114°, 0.61
4: C1-C2-C4-N5 -115°; C4-N5-C6-C7 -107°; C2-C4-C11-C12 88°, 2.62
5: C1-C2-C4-N5 117°; C4-N5-C6-C7 -138°; C2-C4-C11-C12 95°, 3.95